Interaction energies, computed (gas phase, molecules kept rigid in the shapes that they have in contact, zero with the same shapes far apart, from a machine-learned potential, ±0.4 kJ/mol)

F[C@@H](S)Cl and CC(N)=O (acetamide), S···O:

distance (Å): energy (kJ/mol)
2.92: -21.5
3.12: -35.8
3.32: -39.1
3.52: -37.2
3.72: -33.2
4.02: -26.4
4.32: -20.4
4.82: -13.3
5.32: -8.9
6.32: -4.4
7.32: -2.4
9.32: -1.0

O=S(=O)(O)CO and CCl (chloromethane), H···Cl:

1.81: -10.3
2.01: -25.5
2.21: -28.9
2.41: -27.1
2.61: -23.5
2.91: -17.7
3.21: -12.9
3.71: -7.5
4.21: -4.5
5.21: -1.8
6.21: -0.8
8.21: -0.2

C=C[C@@H]1CC1=O and CC(=O)O (acetic acid), O···H:

1.48: -14.7
1.68: -33.7
1.88: -37.9
2.08: -35.7
2.28: -31.3
2.58: -24.3
2.88: -18.3
3.38: -11.4
3.88: -7.4
4.88: -3.4
5.88: -1.7
7.88: -0.7

C=CCCO[SiH3] and c1ccoc1 (furan), Si···C:

3.83: -7.9
4.03: -13.1
4.23: -14.3
4.43: -13.6
4.63: -12.2
4.93: -9.7
5.23: -7.4
5.73: -4.6
6.23: -2.9
7.23: -1.2
8.23: -0.5
10.23: -0.2

COC#[N+][O-] and Clc1ccccc1 (chlorobenzene), N···C:

2.83: -12.9
3.03: -22.0
3.23: -24.0
3.43: -22.8
3.63: -20.4
3.93: -16.3
4.23: -12.7
4.73: -8.3
5.23: -5.5
6.23: -2.6
7.23: -1.5
9.23: -0.6

NN1C=CCC1 and CSC (dimethyl sulfide), H···S:

2.16: -9.2
2.36: -20.1
2.56: -22.5
2.76: -21.2
2.96: -18.4
3.26: -14.0
3.56: -10.2
4.06: -6.1
4.56: -3.7
5.56: -1.6
6.56: -0.8
8.56: -0.3